**Calculated tautomers (isolated molecules, 298.15 K, ±0.018 eV)**

| tautomer A | tautomer B | ΔH (A to B) (eV) | ΔG (A to B) (eV) |
| --- | --- | --- | --- |
| N=c1[nH]cc(CN)o1 | NCc1cnc(N)o1 | -0.385 | -0.357 |
| CSc1coc(=N)[nH]1 | CSc1coc(N)n1 | -0.417 | -0.409 |
| C#CC(O)=C(O)OCF | C#CC(O)C(=O)OCF | -0.776 | -0.774 |
| C#CC(=O)C(O)OCF | C#CC(O)C(=O)OCF | -0.433 | -0.438 |
| C1=NC2=NCCC2=NN1 | c1nnc2c(n1)NCC2 | -0.292 | -0.267 |
| C1=NN=C2CCN=C2N1 | c1nnc2c(n1)NCC2 | -0.376 | -0.355 |
| C=C(O)OO | CC(=O)OO | -1.235 | -1.238 |
| C=CC(C)CC=[N+]([O-])O | C=CC(C)CC[N+](=O)[O-] | -0.515 | -0.499 |
| COC(O)=CC(C)=O | COC(=O)C=C(C)O | -0.437 | -0.429 |
| C=C(O)CC(=O)OC | COC(=O)C=C(C)O | -0.535 | -0.525 |
| C=C(O)C=C(O)OC | COC(=O)C=C(C)O | -1.406 | -1.405 |
| COC(=O)CC(C)=O | COC(=O)C=C(C)O | -0.135 | -0.072 |
| O=c1[nH]ncn1B(O)O | OB(O)n1cnnc1O | 0.774 | 0.760 |
| OC=C1C=CCC=C1 | O=CC1C=CCC=C1 | 0.042 | 0.013 |
| CC(C)=C1NC(=O)CO1 | CC(C)c1nc(O)co1 | 0.044 | 0.084 |
| CC(C)C1=NC(=O)CO1 | CC(C)c1nc(O)co1 | 0.302 | 0.303 |
| CC(C)=C1N=C(O)CO1 | CC(C)c1nc(O)co1 | -0.315 | -0.305 |
| CC(C)=C1NC(O)=CO1 | CC(C)c1nc(O)co1 | -1.226 | -1.195 |
| O=NCC1CCOCS1 | ON=CC1CCOCS1 | -0.660 | -0.634 |
| C#CC1CC1CC=O | C#CC1CC1C=CO | 0.306 | 0.311 |